Effects of one substituent, calculated (gas phase, 298.15 K, from a machine-learned potential, ±0.03 eV)

**Addition of hydrogen cyanide to the carbonyl group with C#N**

substituent: molecule, product, reaction enthalpy (eV)
amino: NCC(=O)COC(F)(F)F, N#CC(O)(CN)COC(F)(F)F, -0.626
fluoromethyl: O=C(CCF)COC(F)(F)F, N#CC(O)(CCF)COC(F)(F)F, -0.559
2-thienyl: O=C(COC(F)(F)F)Cc1cccs1, N#CC(O)(COC(F)(F)F)Cc1cccs1, -0.557
cyano: N#CCC(=O)COC(F)(F)F, N#CCC(O)(C#N)COC(F)(F)F, -0.518
methylsulfonyl: CS(=O)(=O)CC(=O)COC(F)(F)F, CS(=O)(=O)CC(O)(C#N)COC(F)(F)F, -0.474
H: CC(=O)COC(F)(F)F, CC(O)(C#N)COC(F)(F)F, -0.453

**Bond dissociation enthalpy**

substituent: molecule, product, bond dissociation enthalpy (eV)
tert-butyl: CC(C)(C)c1cccc2ccc(CO)cc12, CC(C)(C)c1cccc2ccc(CO)[c]c12 + [H], 4.684
acetamido: CC(=O)Nc1cccc2ccc(CO)cc12, CC(=O)Nc1cccc2ccc(CO)[c]c12 + [H], 4.794
isopropyl: CC(C)c1cccc2ccc(CO)cc12, CC(C)c1cccc2ccc(CO)[c]c12 + [H], 4.807
acetyl: CC(=O)c1cccc2ccc(CO)cc12, CC(=O)c1cccc2ccc(CO)[c]c12 + [H], 4.830
mercapto: OCc1ccc2cccc(S)c2c1, OCc1[c]c2c(S)cccc2cc1 + [H], 4.839
carbamoyl: NC(=O)c1cccc2ccc(CO)cc12, NC(=O)c1cccc2ccc(CO)[c]c12 + [H], 4.842
aminomethyl: NCc1cccc2ccc(CO)cc12, NCc1cccc2ccc(CO)[c]c12 + [H], 4.843
vinyl: C=Cc1cccc2ccc(CO)cc12, C=Cc1cccc2ccc(CO)[c]c12 + [H], 4.848
ethyl: CCc1cccc2ccc(CO)cc12, CCc1cccc2ccc(CO)[c]c12 + [H], 4.850
amino: Nc1cccc2ccc(CO)cc12, Nc1cccc2ccc(CO)[c]c12 + [H], 4.851
phenyl: OCc1ccc2cccc(-c3ccccc3)c2c1, OCc1[c]c2c(-c3ccccc3)cccc2cc1 + [H], 4.862
methyl: Cc1cccc2ccc(CO)cc12, Cc1cccc2ccc(CO)[c]c12 + [H], 4.867
methoxycarbonyl: COC(=O)c1cccc2ccc(CO)cc12, COC(=O)c1cccc2ccc(CO)[c]c12 + [H], 4.867
carboxy: O=C(O)c1cccc2ccc(CO)cc12, O=C(O)c1cccc2ccc(CO)[c]c12 + [H], 4.868
nitro: O=[N+]([O-])c1cccc2ccc(CO)cc12, O=[N+]([O-])c1cccc2ccc(CO)[c]c12 + [H], 4.870
dimethylamino: CN(C)c1cccc2ccc(CO)cc12, CN(C)c1cccc2ccc(CO)[c]c12 + [H], 4.870
hydroxymethyl: OCc1ccc2cccc(CO)c2c1, OCc1[c]c2c(CO)cccc2cc1 + [H], 4.884
formyl: O=Cc1cccc2ccc(CO)cc12, O=Cc1cccc2ccc(CO)[c]c12 + [H], 4.884
cyclopropyl: OCc1ccc2cccc(C3CC3)c2c1, OCc1[c]c2c(C3CC3)cccc2cc1 + [H], 4.886
methylsulfonyl: CS(=O)(=O)c1cccc2ccc(CO)cc12, CS(=O)(=O)c1cccc2ccc(CO)[c]c12 + [H], 4.887
methylthio: CSc1cccc2ccc(CO)cc12, CSc1cccc2ccc(CO)[c]c12 + [H], 4.900
trifluoromethyl: OCc1ccc2cccc(C(F)(F)F)c2c1, OCc1[c]c2c(C(F)(F)F)cccc2cc1 + [H], 4.902
H: OCc1ccc2ccccc2c1, OCc1[c]c2ccccc2cc1 + [H], 4.907
acetoxy: CC(=O)Oc1cccc2ccc(CO)cc12, CC(=O)Oc1cccc2ccc(CO)[c]c12 + [H], 4.910
bromo: OCc1ccc2cccc(Br)c2c1, OCc1[c]c2c(Br)cccc2cc1 + [H], 4.913
hydroxy: OCc1ccc2cccc(O)c2c1, OCc1[c]c2c(O)cccc2cc1 + [H], 4.918
chloro: OCc1ccc2cccc(Cl)c2c1, OCc1[c]c2c(Cl)cccc2cc1 + [H], 4.925
ethynyl: C#Cc1cccc2ccc(CO)cc12, C#Cc1cccc2ccc(CO)[c]c12 + [H], 4.935
methoxy: COc1cccc2ccc(CO)cc12, COc1cccc2ccc(CO)[c]c12 + [H], 4.935
fluoro: OCc1ccc2cccc(F)c2c1, OCc1[c]c2c(F)cccc2cc1 + [H], 4.952
cyano: N#Cc1cccc2ccc(CO)cc12, N#Cc1cccc2ccc(CO)[c]c12 + [H], 4.954

**Proton affinity**

substituent: molecule, product, proton affinity (eV)
nitro: N=C(Cc1ccco1)OC[N+](=O)[O-], N=C(Cc1ccco1)[OH+]C[N+](=O)[O-], 7.817
fluoro: N=C(Cc1ccco1)OCF, N=C(Cc1ccco1)[OH+]CF, 8.013
ethynyl: C#CCOC(=N)Cc1ccco1, C#CC[OH+]C(=N)Cc1ccco1, 8.289
H: COC(=N)Cc1ccco1, C[OH+]C(=N)Cc1ccco1, 8.300
propargyl: C#CCCOC(=N)Cc1ccco1, C#CCC[OH+]C(=N)Cc1ccco1, 8.454
vinyl: C=CCOC(=N)Cc1ccco1, C=CC[OH+]C(=N)Cc1ccco1, 8.469
acetyl: CC(=O)COC(=N)Cc1ccco1, CC(=O)C[OH+]C(=N)Cc1ccco1, 8.515